Conformers (calculated, isolated molecules, atoms numbered as in the SMILES, hydrogens last, ±0.1 kcal/mol):

**NC(=O)[C@H](O)/C=C/C(=O)c1ccc([N+](=O)[O-])cc1**

| conformer | shape | relative energy (kcal/mol) |
| --- | --- | --- |
| 1 | H19-N1-C2-O3 5°; N1-C2-C4-O5 -178°; C2-C4-O5-H22 1°; C2-C4-C6-C7 114°; C6-C7-C8-O9 4°; hydrogen bond O5-H···O3 1.94 Å | 0.00 |
| 2 | H19-N1-C2-O3 177°; N1-C2-C4-O5 -176°; C2-C4-O5-H22 -1°; C2-C4-C6-C7 117°; C6-C7-C8-O9 -7°; hydrogen bond O5-H···O3 1.94 Å | 0.00 |
| 3 | H19-N1-C2-O3 3°; N1-C2-C4-O5 175°; C2-C4-O5-H22 6°; C2-C4-C6-C7 -108°; C6-C7-C8-O9 -147°; hydrogen bond O5-H···O3 1.95 Å | 0.62 |
| 4 | H19-N1-C2-O3 5°; N1-C2-C4-O5 171°; C2-C4-O5-H22 10°; C2-C4-C6-C7 -116°; C6-C7-C8-O9 -22°; hydrogen bond O5-H···O3 1.96 Å | 0.81 |
| 5 | H19-N1-C2-O3 -179°; N1-C2-C4-O5 -5°; C2-C4-O5-H22 168°; C2-C4-C6-C7 119°; C6-C7-C8-O9 -155° | 1.31 |

**NC(=O)[C@H](O)/C=C\C(=O)c1ccc([N+](=O)[O-])cc1**

| conformer | shape | relative energy (kcal/mol) |
| --- | --- | --- |
| 1 | H19-N1-C2-O3 -3°; N1-C2-C4-O5 -171°; C2-C4-O5-H22 -6°; C2-C4-C6-C7 -101°; C6-C7-C8-O9 31°; hydrogen bond N1-H···O9 1.97 Å; hydrogen bond O5-H···O3 1.94 Å | 0.00 |
| 2 | H19-N1-C2-O3 -4°; N1-C2-C4-O5 -18°; C2-C4-O5-H22 168°; C2-C4-C6-C7 -170°; C6-C7-C8-O9 -21°; hydrogen bond O5-H···O9 1.88 Å | 2.36 |
| 3 | H19-N1-C2-O3 -174°; N1-C2-C4-O5 -15°; C2-C4-O5-H22 169°; C2-C4-C6-C7 172°; C6-C7-C8-O9 3°; hydrogen bond O5-H···O9 1.81 Å | 2.91 |

**C/C(=C/CC#N)C(C)C**

| conformer | shape | relative energy (kcal/mol) |
| --- | --- | --- |
| 1 | C2-C3-C4-C5 115°; C1-C2-C7-C8 -43° | 0.00 |
| 2 | C2-C3-C4-C5 105°; C1-C2-C7-C8 -74° | 0.03 |
| 3 | C2-C3-C4-C5 -179°; C1-C2-C7-C8 -62° | 0.50 |
| 4 | C2-C3-C4-C5 -111°; C1-C2-C7-C8 111° | 2.04 |
| 5 | C2-C3-C4-C5 -70°; C1-C2-C7-C8 149° | 2.46 |